**Calculated bond strengths (isolated molecules, 298.15 K, ±0.4 kcal/mol)**

CC=C(O)CN:

bond	radicals formed	bond dissociation enthalpy (kcal/mol)
C-N	[CH2]C(O)=CC + amino radical ([NH2])	74.7
O-H	CC=C([O])CN + hydrogen atom ([H])	83.1
C-H	CC=C(O)[CH]N + hydrogen atom ([H])	84.3
C-H	[CH2]C=C(O)CN + hydrogen atom ([H])	85.6
C-C	CC=[C]O + [CH2]N	97.2
N-H	CC=C(O)C[NH] + hydrogen atom ([H])	101.1
C-C	methyl radical ([CH3]) + [CH]=C(O)CN	104.4
C-O	CC=[C]CN + hydroxyl radical ([OH])	111.5
C-H	C[C]=C(O)CN + hydrogen atom ([H])	112.0

CCC(O)=CBr:

bond	radicals formed	bond dissociation enthalpy (kcal/mol)
C-C	methyl radical ([CH3]) + [CH2]C(O)=CBr	77.7
C-Br	[CH]=C(O)CC + bromine atom ([Br])	84.5
O-H	CCC([O])=CBr + hydrogen atom ([H])	84.6
C-H	C[CH]C(O)=CBr + hydrogen atom ([H])	87.2
C-H	[CH2]CC(O)=CBr + hydrogen atom ([H])	102.2
C-C	ethyl radical ([CH2]C) + O[C]=CBr	104.2
C-O	CC[C]=CBr + hydroxyl radical ([OH])	109.2
C-H	CCC(O)=[C]Br + hydrogen atom ([H])	113.6

CCC=C(C)O:

bond	radicals formed	bond dissociation enthalpy (kcal/mol)
C-C	methyl radical ([CH3]) + [CH2]C=C(C)O	72.9
O-H	CCC=C(C)[O] + hydrogen atom ([H])	81.3
C-H	C[CH]C=C(C)O + hydrogen atom ([H])	85.4
C-H	[CH2]C(O)=CCC + hydrogen atom ([H])	88.8
C-C	ethyl radical ([CH2]C) + [CH]=C(C)O	101.1
C-H	[CH2]CC=C(C)O + hydrogen atom ([H])	101.6
C-C	CCC=[C]O + methyl radical ([CH3])	102.5
C-O	C[C]=CCC + hydroxyl radical ([OH])	108.7
C-H	CC[C]=C(C)O + hydrogen atom ([H])	110.2

CCC=C(O)CN:

bond	radicals formed	bond dissociation enthalpy (kcal/mol)
C-C	methyl radical ([CH3]) + [CH2]C=C(O)CN	73.2
C-N	[CH2]C(O)=CCC + amino radical ([NH2])	74.9
O-H	CCC=C([O])CN + hydrogen atom ([H])	83.0
C-H	CCC=C(O)[CH]N + hydrogen atom ([H])	83.0
C-H	C[CH]C=C(O)CN + hydrogen atom ([H])	83.3
C-C	CCC=[C]O + [CH2]N	97.1
N-H	CCC=C(O)C[NH] + hydrogen atom ([H])	101.1
C-H	[CH2]CC=C(O)CN + hydrogen atom ([H])	101.5
C-C	ethyl radical ([CH2]C) + [CH]=C(O)CN	103.1
C-O	CCC=[C]CN + hydroxyl radical ([OH])	111.3
C-H	CC[C]=C(O)CN + hydrogen atom ([H])	112.0

CCC=C(O)Cc1ccccc1:

bond	radicals formed	bond dissociation enthalpy (kcal/mol)
C-C	methyl radical ([CH3]) + [CH2]C=C(O)Cc1ccccc1	73.6
O-H	CCC=C([O])Cc1ccccc1 + hydrogen atom ([H])	81.0
C-H	CCC=C(O)[CH]c1ccccc1 + hydrogen atom ([H])	82.1
C-H	C[CH]C=C(O)Cc1ccccc1 + hydrogen atom ([H])	83.6
C-C	[CH2]C(O)=CCC + phenyl radical ([c]1ccccc1)	89.6
C-C	CCC=[C]O + benzyl radical ([CH2]c1ccccc1)	89.9
C-C	ethyl radical ([CH2]C) + [CH]=C(O)Cc1ccccc1	101.3
C-H	[CH2]CC=C(O)Cc1ccccc1 + hydrogen atom ([H])	101.5
C-O	CCC=[C]Cc1ccccc1 + hydroxyl radical ([OH])	108.7
C-H	CC[C]=C(O)Cc1ccccc1 + hydrogen atom ([H])	110.4
C-H	CCC=C(O)Cc1[c]cccc1 + hydrogen atom ([H])	112.6
C-H	CCC=C(O)Cc1c[c]ccc1 + hydrogen atom ([H])	112.6
C-H	CCC=C(O)Cc1cc[c]cc1 + hydrogen atom ([H])	112.9

CN(C)C=C(O)Cc1ccncc1:

bond	radicals formed	bond dissociation enthalpy (kcal/mol)
C-N	methyl radical ([CH3]) + C[N]C=C(O)Cc1ccncc1	59.8
O-H	CN(C)C=C([O])Cc1ccncc1 + hydrogen atom ([H])	72.1
C-H	CN(C)C=C(O)[CH]c1ccncc1 + hydrogen atom ([H])	84.1
C-C	[CH2]C(O)=CN(C)C + [c]1ccncc1	90.6
C-H	[CH2]N(C)C=C(O)Cc1ccncc1 + hydrogen atom ([H])	94.3
C-C	CN(C)C=[C]O + [CH2]c1ccncc1	94.9
C-N	C[N]C + [CH]=C(O)Cc1ccncc1	96.5
C-H	CN(C)[C]=C(O)Cc1ccncc1 + hydrogen atom ([H])	105.7
C-H	CN(C)C=C(O)Cc1c[c]ncc1 + hydrogen atom ([H])	107.3
C-O	CN(C)C=[C]Cc1ccncc1 + hydroxyl radical ([OH])	110.3
C-H	CN(C)C=C(O)Cc1[c]cncc1 + hydrogen atom ([H])	113.4